Tautomers, calculated (isolated molecules, 298.15 K, ±0.5 kcal/mol)

tautomer A: tautomer B, ΔH (A to B) (kcal/mol), ΔG (A to B) (kcal/mol)
- O=C(O)c1ccn[nH]1: O=C(O)c1cc[nH]n1, 1.2, 1.3
- O=C(O)c1ccn[nH]1: OC(O)=C1C=CN=N1, 32.2, 32.4
- O=C(O)c1ccn[nH]1: O=C(O)C1C=CN=N1, 32.8, 32.5
- O=Cc1cc(C(F)(F)F)[nH]n1: O=CC1C=C(C(F)(F)F)N=N1, 31.8, 31.3
- O=Cc1cc(C(F)(F)F)[nH]n1: O=Cc1cc(C(F)(F)F)n[nH]1, -1.7, -1.7
- O=Cc1cc(C(F)(F)F)[nH]n1: OC=C1C=C(C(F)(F)F)N=N1, 21.6, 21.8
- O=Cc1cc(C(F)(F)F)n[nH]1: OC=C1C=C(C(F)(F)F)N=N1, 23.3, 23.5
- O=Cc1cc(C(F)(F)F)n[nH]1: O=CC1C=C(C(F)(F)F)N=N1, 33.5, 33.0
- O=Cc1cc(C(F)(F)F)n[nH]1: O=Cc1cc(C(F)(F)F)[nH]n1, 1.7, 1.7
- O=Cc1cc(C2CO2)[nH]n1: O=CC1C=C(C2CO2)N=N1, 32.5, 31.8
- O=Cc1cc(C2CO2)[nH]n1: OC=C1C=C(C2CO2)N=N1, 23.7, 23.7
- O=Cc1cc(C2CO2)[nH]n1: O=Cc1cc(C2CO2)n[nH]1, -0.2, -0.3